# Isomers (computed, gas phase, 298.15 K)

## C10H10N6O4S (±0.9 kcal/mol)

isomer	relative enthalpy (kcal/mol)
O=C(O)Nc1nnc([C@@](O)(C(=O)C2CC2)c2nncs2)[nH]1	0.0
NC(=O)c1cn[nH]c1C(=O)Cc1cnncc1S(N)(=O)=O	6.7

## C8H9F3 (±0.2 kcal/mol)

isomer	relative enthalpy (kcal/mol)
C=C(/C=C/C(F)(F)F)C1CC1	0.0
C=C(/C=C\C(F)(F)F)C1CC1	6.2

## C11H20S (±0.2 kcal/mol)

isomer	relative enthalpy (kcal/mol)
C=C[C@@H]1C[C@H](CC)CC[C@H]1SC	0.0
C=C[C@@H]1C[C@H](CC)CC[C@@H]1SC	0.6
C=C[C@@H]1C[C@@H](CC)CC[C@@H]1SC	1.4
C=C[C@@H]1C[C@@H](CC)CC[C@H]1SC	1.5